**Enthalpies of isomers of C11H18O2, calculated (isolated molecules, 298.15 K, from a machine-learned potential, ±0.2 kcal/mol)**

isomer: enthalpy above the lowest of these (kcal/mol)
CC(=O)O/C=C(/C1CC1)C(C)(C)C: 0.0
CC(=O)O/C=C(\C1CC1)C(C)(C)C: 0.2